Bonds broken and formed (computed, gas phase, 298.15 K, bond dissociation enthalpies in kJ/mol, machine-learned potential, ±3 kJ/mol):

CC(=O)c1cccc(C(C)C)c1O + O (water) -> CC(=O)O (acetic acid) + CC(C)c1ccccc1O
Broken: C-C in CC(=O)c1cccc(C(C)C)c1O 440.9, O-H in O (water) 496.4
Formed: C-O in CC(=O)O (acetic acid) 457.5, C-H in CC(C)c1ccccc1O 470.4
ΔH = 937.3 - 927.9 = 9.4 kJ/mol

CC(=O)c1cccc(C(N)=O)c1[N+](=O)[O-] + CCl (chloromethane) -> C (methane) + CC(=O)c1ccc(Cl)c(C(N)=O)c1[N+](=O)[O-]
Broken: H-C in CC(=O)c1cccc(C(N)=O)c1[N+](=O)[O-] 476.0, C-Cl in CCl (chloromethane) 349.7
Formed: H-C in C (methane) 438.0, C-Cl in CC(=O)c1ccc(Cl)c(C(N)=O)c1[N+](=O)[O-] 392.5
ΔH = 825.7 - 830.5 = -4.8 kJ/mol